## Bonds broken and formed (computed, isolated molecules, 298.15 K, bond dissociation enthalpies in kJ/mol, machine-learned potential, ±2 kJ/mol)

CC(=O)CCC(O)Br + CCl (chloromethane) → CCC(C)=O (2-butanone) + OC(Br)CCl
Broken: C-C in CC(=O)CCC(O)Br 353.0, C-Cl in CCl (chloromethane) 349.7
Formed: C-C in CCC(C)=O (2-butanone) 353.8, C-Cl in OC(Br)CCl 341.3
ΔH = 702.7 - 695.1 = 7.6 kJ/mol

CC(=O)OC1CCCC1 (acetoxycyclopentane) + OO (hydrogen peroxide) → CC(=O)OC1CCCC1O + O (water)
Broken: C-H in CC(=O)OC1CCCC1 (acetoxycyclopentane) 409.0, O-O in OO (hydrogen peroxide) 209.5
Formed: C-O in CC(=O)OC1CCCC1O 402.8, H-O in O (water) 496.4
ΔH = 618.5 - 899.2 = -280.7 kJ/mol

CC(=O)OCC(=O)NCO + [H][H] (hydrogen) → CC(=O)NCO + CC(=O)O (acetic acid)
Broken: C-O in CC(=O)OCC(=O)NCO 350.0, H-H in [H][H] (hydrogen) 435.4
Formed: C-H in CC(=O)NCO 411.6, O-H in CC(=O)O (acetic acid) 457.3
ΔH = 785.4 - 868.9 = -83.5 kJ/mol